## Reaction thermochemistry, computed (gas phase, 298.15 K, from a machine-learned potential, ±0.7 kcal/mol)

| reaction | type | reaction enthalpy (kcal/mol) |
| --- | --- | --- |
| C=COC(CC(Br)P(C)C)SC ⇌ C=COC(C=CP(C)C)SC + hydrogen bromide, Br | reverse of the addition of hydrogen bromide to the C=C bond | 17.9 |
| CSC(C=CP(C)C)OC(C)Br ⇌ C=COC(C=CP(C)C)SC + hydrogen bromide, Br | reverse of the addition of hydrogen bromide to the C=C bond | 21.2 |
| O=[N+]([O-])N(CCl)Cc1ccc(Cl)cc1 + hydrogen chloride, Cl ⇌ CN(Cc1ccc(Cl)cc1)[N+](=O)[O-] + chlorine, ClCl | reverse of the chlorination of a saturated carbon | 29.2 |
| CN(Cc1ccc(Cl)cc1[N+](=O)[O-])[N+](=O)[O-] + water, O ⇌ CN(Cc1ccc(Cl)cc1)[N+](=O)[O-] + nitric acid, O[N+](=O)[O-] | reverse of the nitration of the aromatic ring with nitric acid | 26.5 |
| CC(=O)CC1CC1CCO ⇌ C=CC1CC1CC(C)=O + water, O | reverse of the addition of water to the C=C bond | 12.1 |
| C=CC1CC1C(Cl)C(C)=O + hydrogen chloride, Cl ⇌ C=CC1CC1CC(C)=O + chlorine, ClCl | reverse of the chlorination of a saturated carbon | 27.7 |